# Interaction energies of c1ccsc1 and [SiH4], C···Si (computed, gas phase, molecules kept rigid in the shapes that they have in contact, zero with the same shapes far apart, from a machine-learned potential, ±0.4 kJ/mol)

distance (Å): energy (kJ/mol)
3.19: -4.5
3.39: -9.1
3.59: -10.2
3.79: -9.6
3.99: -8.3
4.29: -6.3
4.59: -4.6
5.09: -2.6
5.59: -1.4
6.59: -0.6
7.59: -0.3
9.59: -0.1